# Calculated conformers (isolated molecules, atoms numbered as in the SMILES, hydrogens last, machine-learned potential, ±0.4 kJ/mol)

## O=S(=O)(NCC(F)(F)F)c1cccc(C2CC2)c1

conformer,shape,relative energy (kJ/mol)
1,O1-S2-N4-C5 -32°; S2-N4-C5-C6 -106°; N4-C5-C6-F7 -55°; O1-S2-C10-C11 -164°; C13-C14-C15-C16 -123°,0.00
2,O1-S2-N4-C5 35°; S2-N4-C5-C6 106°; N4-C5-C6-F7 -65°; O1-S2-C10-C11 166°; C13-C14-C15-C16 -59°,0.63
3,O1-S2-N4-C5 -34°; S2-N4-C5-C6 -140°; N4-C5-C6-F7 -58°; O1-S2-C10-C11 -10°; C13-C14-C15-C16 67°,1.82
4,O1-S2-N4-C5 164°; S2-N4-C5-C6 157°; N4-C5-C6-F7 58°; O1-S2-C10-C11 -140°; C13-C14-C15-C16 61°,2.94
5,O1-S2-N4-C5 31°; S2-N4-C5-C6 158°; N4-C5-C6-F7 176°; O1-S2-C10-C11 173°; C13-C14-C15-C16 55°,3.57

## O=S(=O)(NCC(F)(F)F)c1cccc(Cl)c1

conformer,shape,relative energy (kJ/mol)
1,O1-S2-N4-C5 -165°; S2-N4-C5-C6 -106°; N4-C5-C6-F7 64°; O1-S2-C10-C11 -33°,0.00
2,O1-S2-N4-C5 -163°; S2-N4-C5-C6 -108°; N4-C5-C6-F7 -176°; O1-S2-C10-C11 149°,0.13
3,O1-S2-N4-C5 180°; S2-N4-C5-C6 159°; N4-C5-C6-F7 176°; O1-S2-C10-C11 -24°,1.48
4,O1-S2-N4-C5 -160°; S2-N4-C5-C6 -161°; N4-C5-C6-F7 -176°; O1-S2-C10-C11 -37°,3.46

## O=S(=O)(NCC1CC1)c1cccc(Br)c1

conformer,shape,relative energy (kJ/mol)
1,O1-S2-N4-C5 176°; S2-N4-C5-C6 175°; N4-C5-C6-C7 151°; O1-S2-C9-C10 -25°,0.00
2,O1-S2-N4-C5 -156°; S2-N4-C5-C6 -78°; N4-C5-C6-C7 162°; O1-S2-C9-C10 -57°,3.59
3,O1-S2-N4-C5 -51°; S2-N4-C5-C6 169°; N4-C5-C6-C7 -150°; O1-S2-C9-C10 -158°,3.89
4,O1-S2-N4-C5 28°; S2-N4-C5-C6 180°; N4-C5-C6-C7 151°; O1-S2-C9-C10 -7°,4.05
5,O1-S2-N4-C5 155°; S2-N4-C5-C6 -83°; N4-C5-C6-C7 -148°; O1-S2-C9-C10 -144°,4.33

## O=S(=O)(NCC1CC1)c1cccc(O)c1

conformer,shape,relative energy (kJ/mol)
1,O1-S2-N4-C5 -177°; S2-N4-C5-C6 -175°; N4-C5-C6-C7 -151°; O1-S2-C9-C10 25°; C12-C13-O14-H27 -1°,0.00
2,O1-S2-N4-C5 29°; S2-N4-C5-C6 -179°; N4-C5-C6-C7 82°; O1-S2-C9-C10 -16°; C12-C13-O14-H27 178°,2.19
3,O1-S2-N4-C5 52°; S2-N4-C5-C6 -165°; N4-C5-C6-C7 80°; O1-S2-C9-C10 -26°; C12-C13-O14-H27 178°,2.31
4,O1-S2-N4-C5 -158°; S2-N4-C5-C6 84°; N4-C5-C6-C7 150°; O1-S2-C9-C10 147°; C12-C13-O14-H27 -179°,2.46
5,O1-S2-N4-C5 -30°; S2-N4-C5-C6 -180°; N4-C5-C6-C7 -82°; O1-S2-C9-C10 -173°; C12-C13-O14-H27 179°,2.54

## O=S(=O)(NCCO)c1cccc(Cl)c1

conformer,shape,relative energy (kJ/mol)
1,O1-S2-N4-C5 49°; S2-N4-C5-C6 -173°; N4-C5-C6-O7 -61°; C5-C6-O7-H20 172°; O1-S2-C8-C9 161°,0.00
2,O1-S2-N4-C5 178°; S2-N4-C5-C6 -180°; N4-C5-C6-O7 58°; C5-C6-O7-H20 77°; O1-S2-C8-C9 -27°,2.46
3,O1-S2-N4-C5 157°; S2-N4-C5-C6 -87°; N4-C5-C6-O7 -59°; C5-C6-O7-H20 165°; O1-S2-C8-C9 35°,3.66
4,O1-S2-N4-C5 171°; S2-N4-C5-C6 -81°; N4-C5-C6-O7 82°; C5-C6-O7-H20 -54°; O1-S2-C8-C9 -145°; hydrogen bond O7-H···O3 1.92 Å,5.08
5,O1-S2-N4-C5 170°; S2-N4-C5-C6 -83°; N4-C5-C6-O7 81°; C5-C6-O7-H20 -51°; O1-S2-C8-C9 32°; hydrogen bond O7-H···O3 1.92 Å,5.38

## O=S(=O)(NCCO)c1cccc(F)c1

conformer,shape,relative energy (kJ/mol)
1,O1-S2-N4-C5 -170°; S2-N4-C5-C6 -78°; N4-C5-C6-O7 82°; C5-C6-O7-H20 -69°; O1-S2-C8-C9 -161°; hydrogen bond O7-H···O3 1.91 Å,0.00
2,O1-S2-N4-C5 178°; S2-N4-C5-C6 173°; N4-C5-C6-O7 61°; C5-C6-O7-H20 -171°; O1-S2-C8-C9 -29°,0.49
3,O1-S2-N4-C5 50°; S2-N4-C5-C6 180°; N4-C5-C6-O7 -57°; C5-C6-O7-H20 -75°; O1-S2-C8-C9 -19°,3.22
4,O1-S2-N4-C5 -23°; S2-N4-C5-C6 87°; N4-C5-C6-O7 59°; C5-C6-O7-H20 -166°; O1-S2-C8-C9 -168°,4.20
5,O1-S2-N4-C5 171°; S2-N4-C5-C6 -81°; N4-C5-C6-O7 81°; C5-C6-O7-H20 -53°; O1-S2-C8-C9 -146°; hydrogen bond O7-H···O3 1.91 Å,5.20